Geometry (calculated, gas phase, Å, at the energy minimum)

32
C12H15ClO3S
C -1.6941 1.1617 -0.0047
H 1.0883 -2.0993 -0.8248
O 1.3892 -2.5560 -3.5800
H -0.9218 -1.9087 -2.2551
H 1.4493 -0.3409 -0.7942
C 1.6512 -1.2914 -1.2876
C 2.3363 0.9582 1.7491
C -1.4479 0.7538 1.4376
C -0.0167 0.3681 1.6952
H -3.8041 0.7568 -0.0378
O -1.3748 0.0012 -0.8104
S 1.2173 -1.1955 -3.0261
C -0.9186 0.2518 -2.0483
Cl 4.3023 -0.8011 2.3257
C -0.5845 -1.0164 -2.7767
H -2.1100 -0.0759 1.6902
C 1.0062 1.3077 1.5548
H -1.0121 1.9593 -0.2966
H 2.7168 -1.5062 -1.2527
H 3.1253 1.6869 1.6355
H -3.3836 2.4302 0.3541
H 0.7666 2.3291 1.2873
C 0.3248 -0.9351 2.0464
C 1.6508 -1.3032 2.2504
H -0.4537 -1.6783 2.1575
C 2.6472 -0.3512 2.0940
H -1.7301 1.5984 2.0701
H 1.9115 -2.3160 2.5206
C -3.1240 1.5757 -0.2696
O -0.7628 1.3540 -2.5087
H -0.9939 -0.9785 -3.7834
H -3.2505 1.8606 -1.3116
SMILES: C[C@@H](Cc1ccc(Cl)cc1)OC(=O)C[S@@](C)=O

35
C13H18FNO2
H 2.7820 0.6637 -1.5441
H 1.5185 1.1026 -2.7019
C 1.1150 -2.2514 -0.3958
C -0.2144 -4.1375 -1.1454
H -2.2143 1.6288 2.6828
C -2.8780 3.5941 0.9018
C 0.9562 -4.8021 -1.4649
C -0.5174 1.6970 0.3623
H -3.2452 2.6354 0.5207
C 2.2696 -2.9555 -0.7302
O 0.6496 1.4731 -0.2662
H -2.6608 4.2477 0.0571
H 3.2377 -2.5006 -0.5662
C 1.8334 0.3517 -1.9805
H -1.0285 -2.3233 -0.3492
C -0.5139 3.0825 0.9929
H -3.6664 4.0589 1.4926
H 3.0900 -4.7939 -1.5263
H -1.1666 -4.6186 -1.3118
H 0.4834 -0.7590 0.9893
H 2.1793 -0.6273 0.5172
C -1.9227 2.6594 2.9119
O -1.4229 0.9024 0.4086
C 2.2016 -4.2378 -1.2673
H -2.7139 3.1211 3.5014
N -1.6889 3.4666 1.7269
H 0.3576 3.1288 1.6491
C 1.1756 -0.8526 0.1528
H -0.3329 3.7992 0.1893
C 0.7914 0.1820 -0.9018
C -0.1241 -2.8587 -0.6100
F 0.8786 -6.0402 -1.9821
H 1.9830 -0.5923 -2.5021
H -1.0175 2.6417 3.5187
H -0.1743 -0.0857 -1.3298
SMILES: C[C@@H](Cc1ccc(F)cc1)OC(=O)CN(C)C